**Reaction energies (computed, isolated molecules, 298.15 K, ±3 kJ/mol)**

reaction	reaction enthalpy (kJ/mol)	ΔG (kJ/mol)
Nc1c[nH]c(C(=O)OCCl)n1 + Cl (hydrogen chloride) → COC(=O)c1nc(N)c[nH]1 + ClCl (chlorine)	116.6	113.6
COC=O (methyl formate) + Cc1nc(N)c[nH]1 → COC(=O)c1nc(N)c[nH]1 + C (methane)	-34.8	-22.5
CO (methanol) + Nc1c[nH]c(C(=O)O)n1 → COC(=O)c1nc(N)c[nH]1 + O (water)	-13.0	-9.0
COC(=O)c1nc(N)c([N+](=O)[O-])[nH]1 + O (water) → COC(=O)c1nc(N)c[nH]1 + O[N+](=O)[O-] (nitric acid)	136.6	129.4
COC(=O)c1nc(N)c(Cl)[nH]1 + Cl (hydrogen chloride) → COC(=O)c1nc(N)c[nH]1 + ClCl (chlorine)	110.1	108.7
CC(=O)Nc1c[nH]c(C(=O)OCCl)n1 + Cl (hydrogen chloride) → COC(=O)c1nc(NC(C)=O)c[nH]1 + ClCl (chlorine)	116.0	112.2
COC(=O)c1nc(NC(C)=O)c([N+](=O)[O-])[nH]1 + O (water) → COC(=O)c1nc(NC(C)=O)c[nH]1 + O[N+](=O)[O-] (nitric acid)	102.4	93.8
CC(=O)Nc1c[nH]c(C(=O)O)n1 + CO (methanol) → COC(=O)c1nc(NC(C)=O)c[nH]1 + O (water)	-15.9	-11.4
COC(=O)c1nc(NC(C)=O)c(Cl)[nH]1 + Cl (hydrogen chloride) → COC(=O)c1nc(NC(C)=O)c[nH]1 + ClCl (chlorine)	88.2	87.2
CC(=O)O (acetic acid) + COC(=O)c1nc(N)c[nH]1 → COC(=O)c1nc(NC(C)=O)c[nH]1 + O (water)	-22.6	-15.8
CC(=O)Nc1c[nH]c(C)n1 + COC=O (methyl formate) → COC(=O)c1nc(NC(C)=O)c[nH]1 + C (methane)	-32.0	-19.7
COC(=O)c1nc(NC(=O)CCl)c[nH]1 + Cl (hydrogen chloride) → COC(=O)c1nc(NC(C)=O)c[nH]1 + ClCl (chlorine)	110.5	105.8